Computed enthalpies of isomers (isolated molecules, 298.15 K):

C4H6O2S (±0.17 kcal/mol)

isomer,enthalpy above the lowest of these (kcal/mol)
CC(=O)O/C=C\S,0.0
CC(=O)O/C=C/S,2.0

C8H12F3P (±0.5 kcal/mol)

isomer,enthalpy above the lowest of these (kcal/mol)
CP(C)[C@H]1CCC=C1C(F)(F)F,0.0
CP(C)/C=C(\C1CC1)C(F)(F)F,22.3

C7H11F3O2S (±0.2 kcal/mol)

isomer,enthalpy above the lowest of these (kcal/mol)
CS(=O)(=O)[C@H]1CCC[C@H]1C(F)(F)F,5.7
CS(=O)(=O)[C@H]1CCC[C@@H]1C(F)(F)F,0.0

C14H21F2N (±0.3 kcal/mol)

isomer,enthalpy above the lowest of these (kcal/mol)
FC(F)[C@H]1CCCC[C@H]1CCCc1cc[nH]c1,0.4
FC(F)[C@H]1CCCC[C@@H]1CCCc1cc[nH]c1,0.0

C12H13NO3 (±0.3 kcal/mol)

isomer,enthalpy above the lowest of these (kcal/mol)
C=CO[C@H](/C=C\c1ccc(N)cc1)C(=O)O,0.8
C=CO[C@H](/C=C/c1ccc(N)cc1)C(=O)O,0.0

C11H20N2S (±0.2 kcal/mol)

isomer,enthalpy above the lowest of these (kcal/mol)
C1CC[C@H]2SC[C@H]3CNCN[C@@]32CC1,3.6
C1CC[C@H]2SC[C@H]3CNCN[C@]32CC1,0.0
C1CC[C@H]2SC[C@@H]3CNCN[C@]32CC1,14.8
C1CC[C@H]2SC[C@@H]3CNCN[C@@]32CC1,0.1

C11H14OS (±0.2 kcal/mol)

isomer,enthalpy above the lowest of these (kcal/mol)
C=C(CO/C=C/CC)c1cccs1,0.0
C=C(CO/C=C\CC)c1cccs1,0.4

C15H25NOS (±0.3 kcal/mol)

isomer,enthalpy above the lowest of these (kcal/mol)
OC[C@H](C#C[C@@H]1CCCSCC1)N1CCCCC1,0.0
OC[C@H](C#C[C@H]1CCCSCC1)N1CCCCC1,0.6